# Calculated conformers (gas phase, atoms numbered as in the SMILES, hydrogens last, from a machine-learned potential, ±0.004 eV)

## CO[C@@H]1[C@@H](O)CC[C@@H]1C#N

{"conformer": "1", "shape": "C1-O2-C3-C4 -152°; C3-C4-O5-H16 -73°", "relative_energy_ev": 0.000}
{"conformer": "2", "shape": "C1-O2-C3-C4 -89°; C3-C4-O5-H16 174°", "relative_energy_ev": 0.015}
{"conformer": "3", "shape": "C1-O2-C3-C4 -70°; C3-C4-O5-H16 -178°", "relative_energy_ev": 0.065}
{"conformer": "4", "shape": "C1-O2-C3-C4 -67°; C3-C4-O5-H16 69°", "relative_energy_ev": 0.127}
{"conformer": "5", "shape": "C1-O2-C3-C4 71°; C3-C4-O5-H16 -57°", "relative_energy_ev": 0.174}

## CO[C@H]1[C@H](C#N)CC[C@@H]1O

{"conformer": "1", "shape": "C1-O2-C3-C4 76°; C8-C9-O10-H21 -175°", "relative_energy_ev": 0.000}
{"conformer": "2", "shape": "C1-O2-C3-C4 74°; C8-C9-O10-H21 -180°", "relative_energy_ev": 0.023}
{"conformer": "3", "shape": "C1-O2-C3-C4 163°; C8-C9-O10-H21 61°", "relative_energy_ev": 0.037}
{"conformer": "4", "shape": "C1-O2-C3-C4 163°; C8-C9-O10-H21 -176°", "relative_energy_ev": 0.042}
{"conformer": "5", "shape": "C1-O2-C3-C4 84°; C8-C9-O10-H21 -53°", "relative_energy_ev": 0.057}

## CO[C@@H]1[C@@H](C(=O)N[C@H]2C[C@@H](O[C@](C)(O)[N+](=O)[O-])C2)CS[C@@H]1O

{"conformer": "1", "shape": "C1-O2-C3-C4 -86°; C3-C4-C5-O6 -79°; C4-C5-N7-C8 -174°; C5-N7-C8-C9 88°; C9-C10-O11-C12 -170°; hydrogen bond O14-H···O17 1.89 Å; hydrogen bond O22-H···O2 2.10 Å", "relative_energy_ev": 0.000}
{"conformer": "2", "shape": "C1-O2-C3-C4 179°; C3-C4-C5-O6 138°; C4-C5-N7-C8 -177°; C5-N7-C8-C9 -54°; C9-C10-O11-C12 -82°; hydrogen bond N7-H···O2 1.96 Å; hydrogen bond O14-H···O16 1.90 Å", "relative_energy_ev": 0.056}
{"conformer": "3", "shape": "C1-O2-C3-C4 -87°; C3-C4-C5-O6 -87°; C4-C5-N7-C8 -179°; C5-N7-C8-C9 169°; C9-C10-O11-C12 -92°; hydrogen bond O22-H···O2 2.09 Å", "relative_energy_ev": 0.078}
{"conformer": "4", "shape": "C1-O2-C3-C4 180°; C3-C4-C5-O6 132°; C4-C5-N7-C8 -180°; C5-N7-C8-C9 82°; C9-C10-O11-C12 -168°; hydrogen bond N7-H···O2 2.02 Å", "relative_energy_ev": 0.086}
{"conformer": "5", "shape": "C1-O2-C3-C4 -140°; C3-C4-C5-O6 -3°; C4-C5-N7-C8 178°; C5-N7-C8-C9 140°; C9-C10-O11-C12 -172°; hydrogen bond O14-H···O16 1.89 Å", "relative_energy_ev": 0.096}

## CO[C@@H]1[C@@H](O)SC[C@H]1C(=O)N[C@H]1C[C@@H](O[C@@](C)(O)[N+](=O)[O-])C1

{"conformer": "1", "shape": "C1-O2-C3-C4 -79°; C3-C4-O5-H28 50°; C7-C8-C9-O10 104°; C8-C9-N11-C12 177°; C9-N11-C12-C13 131°; hydrogen bond O5-H···O10 1.86 Å; hydrogen bond O18-H···O20 1.88 Å", "relative_energy_ev": 0.000}
{"conformer": "2", "shape": "C1-O2-C3-C4 -79°; C3-C4-O5-H28 51°; C7-C8-C9-O10 102°; C8-C9-N11-C12 178°; C9-N11-C12-C13 81°; hydrogen bond O5-H···O10 1.85 Å", "relative_energy_ev": 0.071}
{"conformer": "3", "shape": "C1-O2-C3-C4 -159°; C3-C4-O5-H28 70°; C7-C8-C9-O10 41°; C8-C9-N11-C12 -176°; C9-N11-C12-C13 137°; hydrogen bond O5-H···O10 1.92 Å; hydrogen bond O18-H···O20 1.89 Å", "relative_energy_ev": 0.083}
{"conformer": "4", "shape": "C1-O2-C3-C4 -79°; C3-C4-O5-H28 50°; C7-C8-C9-O10 104°; C8-C9-N11-C12 176°; C9-N11-C12-C13 139°; hydrogen bond O5-H···O10 1.86 Å; hydrogen bond O18-H···O20 2.05 Å", "relative_energy_ev": 0.108}
{"conformer": "5", "shape": "C1-O2-C3-C4 -157°; C3-C4-O5-H28 50°; C7-C8-C9-O10 107°; C8-C9-N11-C12 177°; C9-N11-C12-C13 145°; hydrogen bond O5-H···O10 1.87 Å", "relative_energy_ev": 0.124}

## CO[C@@H]1[C@@H](OC(=O)n2cncc2[Si](C)(C)CN)CC[C@@H]1P(C)C

{"conformer": "1", "shape": "C1-O2-C3-C4 -85°; C3-C4-O5-C6 -168°; C4-O5-C6-O7 3°; O5-C6-N8-C9 1°; C11-C12-Si13-C14 -115°", "relative_energy_ev": 0.000}
{"conformer": "2", "shape": "C1-O2-C3-C4 -85°; C3-C4-O5-C6 -169°; C4-O5-C6-O7 1°; O5-C6-N8-C9 6°; C11-C12-Si13-C14 7°; hydrogen bond N17-H···O7 2.23 Å", "relative_energy_ev": 0.025}
{"conformer": "3", "shape": "C1-O2-C3-C4 -151°; C3-C4-O5-C6 -166°; C4-O5-C6-O7 2°; O5-C6-N8-C9 1°; C11-C12-Si13-C14 -3°", "relative_energy_ev": 0.032}
{"conformer": "4", "shape": "C1-O2-C3-C4 -159°; C3-C4-O5-C6 -169°; C4-O5-C6-O7 -1°; O5-C6-N8-C9 7°; C11-C12-Si13-C14 -4°", "relative_energy_ev": 0.034}
{"conformer": "5", "shape": "C1-O2-C3-C4 -160°; C3-C4-O5-C6 -115°; C4-O5-C6-O7 -6°; O5-C6-N8-C9 3°; C11-C12-Si13-C14 -119°", "relative_energy_ev": 0.072}

## CO[C@@H]1[C@@H](OC(=O)n2cncc2[Si](C)(C)CN)CC[C@H]1P(C)C

{"conformer": "1", "shape": "C1-O2-C3-C4 -83°; C3-C4-O5-C6 -79°; C4-O5-C6-O7 -5°; O5-C6-N8-C9 -2°; C11-C12-Si13-C14 -115°", "relative_energy_ev": 0.000}
{"conformer": "2", "shape": "C1-O2-C3-C4 -85°; C3-C4-O5-C6 -79°; C4-O5-C6-O7 -4°; O5-C6-N8-C9 6°; C11-C12-Si13-C14 111°", "relative_energy_ev": 0.028}
{"conformer": "3", "shape": "C1-O2-C3-C4 -71°; C3-C4-O5-C6 -160°; C4-O5-C6-O7 -3°; O5-C6-N8-C9 13°; C11-C12-Si13-C14 115°", "relative_energy_ev": 0.032}
{"conformer": "4", "shape": "C1-O2-C3-C4 -167°; C3-C4-O5-C6 -168°; C4-O5-C6-O7 6°; O5-C6-N8-C9 3°; C11-C12-Si13-C14 113°", "relative_energy_ev": 0.033}
{"conformer": "5", "shape": "C1-O2-C3-C4 -67°; C3-C4-O5-C6 -138°; C4-O5-C6-O7 0°; O5-C6-N8-C9 -3°; C11-C12-Si13-C14 122°", "relative_energy_ev": 0.090}